Calculated molecules in contact (gas phase, best geometry found, against the relaxed molecules far apart, ±0.4 kJ/mol)

pair: interaction energy (kJ/mol) | closest contact
[C-]#[N+]CCC with C=C (ethylene): -11 | H···H 2.73 Å
OO (hydrogen peroxide) with C=CC=O (acrolein): -34 | H···O 1.85 Å
CCCCCBr with c1cnc[nH]1: -26 | H···N 2.62 Å
C=C([SiH3])[C@@H]1CO1 with c1ccncc1 (pyridine): -18 | H···N 2.59 Å
C[C@@H](Cl)C1CC1 with N#Cc1ccccc1 (benzonitrile): -22 | H···N 2.47 Å
O=CC(=O)O with Br (hydrogen bromide): -19 | O···H 2.00 Å
C=CCOC=C with N (ammonia): -14 | H···H 2.52 Å
CSCCN=O with COC (dimethyl ether): -17 | H···O 2.46 Å